## Bonds broken and formed (computed, gas phase, 298.15 K, bond dissociation enthalpies in kJ/mol, from a machine-learned potential, ±2 kJ/mol)

O=C1OC(S)CC1Cl + S -> O=C1OC(S)CC1(S)Cl + [H][H]
Broken: C-H in O=C1OC(S)CC1Cl 378.7, S-H in S 380.5
Formed: C-S in O=C1OC(S)CC1(S)Cl 270.1, H-H in [H][H] 435.4
ΔH = 759.2 - 705.5 = 53.7 kJ/mol

O=C1OC(S)CC1O + Cl -> O=C1OC(S)C(Cl)C1O + [H][H]
Broken: C-H in O=C1OC(S)CC1O 421.6, Cl-H in Cl 431.1
Formed: C-Cl in O=C1OC(S)C(Cl)C1O 340.1, H-H in [H][H] 435.4
ΔH = 852.7 - 775.5 = 77.2 kJ/mol